**Calculated bond lengths and angles (gas phase, atoms numbered as in the SMILES, hydrogens last)**

CN(C)C(=C=O)C[C@@H]1CO1

| bond | length (Å) |
| --- | --- |
| C1-N2 | 1.459 |
| N2-C3 | 1.454 |
| N2-C4 | 1.433 |
| C4=C5 | 1.323 |
| C5=O6 | 1.167 |
| C4-C7 | 1.500 |
| C7-C8 | 1.509 |
| C8-C9 | 1.458 |
| C9-O10 | 1.433 |
| O10-C8 | 1.426 |
| C1-H11 | 1.089 |
| C1-H12 | 1.088 |
| C1-H13 | 1.098 |
| C3-H14 | 1.088 |
| C3-H15 | 1.088 |
| C3-H16 | 1.100 |
| C7-H17 | 1.092 |
| C7-H18 | 1.093 |
| C8-H19 | 1.086 |
| C9-H20 | 1.082 |
| C9-H21 | 1.081 |

| angle | value (degrees) |
| --- | --- |
| C1-N2-C3 | 110.6 |
| C1-N2-C4 | 112.1 |
| C3-N2-C4 | 113.5 |
| N2-C4-C5 | 120.2 |
| N2-C4-C7 | 119.1 |
| C5-C4-C7 | 120.7 |
| C4-C5-O6 | 176.4 |
| C4-C7-C8 | 114.4 |
| C7-C8-C9 | 123.0 |
| C7-C8-O10 | 115.9 |
| C9-C8-O10 | 59.6 |
| C8-C9-O10 | 59.1 |
| C9-O10-C8 | 61.3 |

C#C[C@@H](O)Cn1cc(O)nc1O

| bond | length (Å) |
| --- | --- |
| C1#C2 | 1.204 |
| C2-C3 | 1.467 |
| C3-O4 | 1.415 |
| C3-C5 | 1.532 |
| C5-N6 | 1.443 |
| N6:C7 | 1.407 |
| C7:C8 | 1.361 |
| C8-O9 | 1.349 |
| C8:N10 | 1.371 |
| N10:C11 | 1.310 |
| C11-O12 | 1.340 |
| C11:N6 | 1.343 |
| C1-H13 | 1.062 |
| C3-H14 | 1.090 |
| O4-H15 | 0.963 |
| C5-H16 | 1.089 |
| C5-H17 | 1.088 |
| C7-H18 | 1.073 |
| O9-H19 | 0.961 |
| O12-H20 | 0.962 |

| angle | value (degrees) |
| --- | --- |
| C1-C2-C3 | 177.6 |
| C2-C3-O4 | 111.7 |
| C2-C3-C5 | 111.1 |
| O4-C3-C5 | 111.3 |
| C3-C5-N6 | 112.2 |
| C5-N6-C7 | 126.8 |
| C5-N6-C11 | 126.9 |
| C7-N6-C11 | 105.9 |
| N6-C7-C8 | 104.3 |
| C7-C8-O9 | 127.2 |
| C7-C8-N10 | 112.0 |
| O9-C8-N10 | 120.8 |
| C8-N10-C11 | 103.9 |
| N10-C11-O12 | 125.9 |

O=C(NC1CCCC1)c1ncc[nH]1

| bond | length (Å) |
| --- | --- |
| O1=C2 | 1.226 |
| C2-N3 | 1.343 |
| N3-C4 | 1.455 |
| C4-C5 | 1.524 |
| C5-C6 | 1.540 |
| C6-C7 | 1.549 |
| C7-C8 | 1.536 |
| C2-C9 | 1.478 |
| C9:N10 | 1.317 |
| N10:C11 | 1.372 |
| C11:C12 | 1.372 |
| C12:N13 | 1.367 |
| C8-C4 | 1.528 |
| N13:C9 | 1.351 |
| N3-H14 | 1.008 |
| C4-H15 | 1.089 |
| C5-H16 | 1.090 |
| C5-H17 | 1.090 |
| C6-H18 | 1.090 |
| C6-H19 | 1.088 |
| C7-H20 | 1.089 |
| C7-H21 | 1.088 |
| C8-H22 | 1.087 |
| C8-H23 | 1.092 |
| C11-H24 | 1.075 |
| C12-H25 | 1.074 |
| N13-H26 | 1.006 |

| angle | value (degrees) |
| --- | --- |
| O1-C2-N3 | 125.2 |
| O1-C2-C9 | 120.6 |
| N3-C2-C9 | 114.2 |
| C2-N3-C4 | 122.2 |
| N3-C4-C5 | 109.2 |
| N3-C4-C8 | 111.3 |
| C5-C4-C8 | 102.4 |
| C4-C5-C6 | 104.5 |
| C5-C6-C7 | 105.6 |
| C6-C7-C8 | 105.7 |
| C7-C8-C4 | 104.1 |
| C2-C9-N10 | 127.6 |
| C2-C9-N13 | 120.4 |
| N10-C9-N13 | 112.1 |

CC(=O)[C@@H]1CC[C@@H](O)[C@H](Cl)C1

| bond | length (Å) |
| --- | --- |
| C1-C2 | 1.507 |
| C2=O3 | 1.211 |
| C2-C4 | 1.518 |
| C4-C5 | 1.536 |
| C5-C6 | 1.523 |
| C6-C7 | 1.518 |
| C7-O8 | 1.411 |
| C7-C9 | 1.519 |
| C9-Cl10 | 1.799 |
| C9-C11 | 1.516 |
| C11-C4 | 1.525 |
| C1-H12 | 1.089 |
| C1-H13 | 1.091 |
| C1-H14 | 1.085 |
| C4-H15 | 1.096 |
| C5-H16 | 1.091 |
| C5-H17 | 1.093 |
| C6-H18 | 1.093 |
| C6-H19 | 1.090 |
| C7-H20 | 1.097 |
| O8-H21 | 0.962 |
| C9-H22 | 1.090 |
| C11-H23 | 1.091 |
| C11-H24 | 1.089 |

| angle | value (degrees) |
| --- | --- |
| C1-C2-O3 | 121.8 |
| C1-C2-C4 | 116.6 |
| O3-C2-C4 | 121.5 |
| C2-C4-C5 | 109.1 |
| C2-C4-C11 | 111.5 |
| C5-C4-C11 | 110.2 |
| C4-C5-C6 | 110.8 |
| C5-C6-C7 | 111.3 |
| C6-C7-O8 | 107.5 |
| C6-C7-C9 | 109.5 |
| O8-C7-C9 | 112.0 |
| C7-C9-Cl10 | 108.9 |
| C7-C9-C11 | 112.0 |
| Cl10-C9-C11 | 109.9 |